## Conformers of CC(=O)Cc1cccc(C(C)=O)c1 (calculated, gas phase, atoms numbered as in the SMILES, hydrogens last, from a machine-learned potential, ±0.4 kJ/mol)

conformer,shape,energy above the lowest (kJ/mol)
1,C1-C2-C4-C5 -79°; C2-C4-C5-C6 -68°; C8-C9-C10-C11 2°,0.0
2,C1-C2-C4-C5 -80°; C2-C4-C5-C6 115°; C8-C9-C10-C11 180°,0.5
3,C1-C2-C4-C5 83°; C2-C4-C5-C6 -112°; C8-C9-C10-C11 179°,0.6